**Reaction enthalpies from bond strengths, calculated (isolated molecules, 298.15 K, bond dissociation enthalpies in kJ/mol, from a machine-learned potential, ±3 kJ/mol)**

O=C(NC(F)CO)c1ccccc1 + hydrogen fluoride, F → OCF + O=C(NCF)c1ccccc1: ΔH 39.2 kJ/mol
  broken: C-C in O=C(NC(F)CO)c1ccccc1 368.7, F-H in hydrogen fluoride, F 570.3
  formed: C-F in OCF 487.8, C-H in O=C(NCF)c1ccccc1 412.0

O=C(NC(F)c1ccccc1)c1ccccc1 + methane, C → CC(=O)NC(F)c1ccccc1 + benzene, c1ccccc1: ΔH 20.2 kJ/mol
  broken: C-C in O=C(NC(F)c1ccccc1)c1ccccc1 426.2, C-H in methane, C 438.0
  formed: C-C in CC(=O)NC(F)c1ccccc1 373.0, C-H in benzene, c1ccccc1 471.0